Computed reaction enthalpies from bond strengths (gas phase, 298.15 K, bond dissociation enthalpies in kcal/mol, ±0.5 kcal/mol)

OCPCB(O)O + ClCl -> OCPCl + OB(O)CCl
Broken: P-C in OCPCB(O)O 72.4, Cl-Cl in ClCl 57.8
Formed: P-Cl in OCPCl 83.8, C-Cl in OB(O)CCl 81.1
ΔH = 130.2 - 164.9 = -34.7 kcal/mol